# Enthalpies of homolysis, calculated (isolated molecules, 298.15 K, machine-learned potential, ±2 kJ/mol)

## O=C(O)C1CC([N+](=O)[O-])OC1=O

bond	radicals formed	enthalpy of homolysis (kJ/mol)
C-N	O=C(O)C1C[CH]OC1=O + O=[N+][O-]	243
C-C	O=[C]O + O=C1[CH]CC([N+](=O)[O-])O1	356
C-H	O=C(O)[C]1CC([N+](=O)[O-])OC1=O + [H]	382
C-H	O=C(O)C1C[C]([N+](=O)[O-])OC1=O + [H]	409
C-H	O=C(O)C1[CH]C([N+](=O)[O-])OC1=O + [H]	424
C-O	O=[C]C1CC([N+](=O)[O-])OC1=O + [OH]	464
O-H	[O]C(=O)C1CC([N+](=O)[O-])OC1=O + [H]	469

## O=C(O)C1CC(c2ccccc2)OC1=O

bond	radicals formed	enthalpy of homolysis (kJ/mol)
C-H	O=C(O)C1C[C](c2ccccc2)OC1=O + [H]	359
C-C	O=[C]O + O=C1[CH]CC(c2ccccc2)O1	361
C-H	O=C(O)[C]1CC(c2ccccc2)OC1=O + [H]	377
C-H	O=C(O)C1[CH]C(c2ccccc2)OC1=O + [H]	421
C-C	O=C(O)C1C[CH]OC1=O + [c]1ccccc1	429
C-O	O=[C]C1CC(c2ccccc2)OC1=O + [OH]	465
O-H	[O]C(=O)C1CC(c2ccccc2)OC1=O + [H]	470
C-H	O=C(O)C1CC(c2[c]cccc2)OC1=O + [H]	471
C-H	O=C(O)C1CC(c2c[c]ccc2)OC1=O + [H]	473
C-H	O=C(O)C1CC(c2cc[c]cc2)OC1=O + [H]	474

## O=C1CCC(C(=O)O)O1

bond	radicals formed	enthalpy of homolysis (kJ/mol)
C-C	O=C1CC[CH]O1 + O=[C]O	365
C-H	O=C1CC[C](C(=O)O)O1 + [H]	369
C-H	O=C1[CH]CC(C(=O)O)O1 + [H]	399
C-H	O=C1C[CH]C(C(=O)O)O1 + [H]	416
C-O	O=[C]C1CCC(=O)O1 + [OH]	458
O-H	[O]C(=O)C1CCC(=O)O1 + [H]	465

## O=C1CCC(C2CC2)O1

bond	radicals formed	enthalpy of homolysis (kJ/mol)
C-H	O=C1CC[C](C2CC2)O1 + [H]	395
C-H	O=C1[CH]CC(C2CC2)O1 + [H]	399
C-C	O=C1CC[CH]O1 + [CH]1CC1	412
C-H	O=C1C[CH]C(C2CC2)O1 + [H]	415
C-H	O=C1CCC([C]2CC2)O1 + [H]	450
C-H	O=C1CCC(C2[CH]C2)O1 + [H]	457